Reaction enthalpies from bond strengths (calculated, isolated molecules, 298.15 K, bond dissociation enthalpies in kJ/mol, machine-learned potential, ±1.9 kJ/mol)

NCC=CCN + OO → O + NCC=C(O)CN: ΔH -311.2 kJ/mol
  broken: H-C in NCC=CCN 455.0, O-O in OO 209.5
  formed: H-O in O 496.4, C-O in NCC=C(O)CN 479.3

NCC=CCO + OO → NCC(O)=CCO + O: ΔH -300.8 kJ/mol
  broken: C-H in NCC=CCO 452.6, O-O in OO 209.5
  formed: C-O in NCC(O)=CCO 466.5, H-O in O 496.4